Computed bond lengths and angles (gas phase, atoms numbered as in the SMILES, hydrogens last):

O=C(Cc1cnc(CCc2cnn[nH]2)[nH]1)C1CCCCCC1:

bond	length (Å)
O1=C2	1.215
C2-C3	1.523
C3-C4	1.490
C4:C5	1.366
C5:N6	1.378
N6:C7	1.318
C7-C8	1.496
C8-C9	1.535
C9-C10	1.492
C10:C11	1.374
C11:N12	1.360
N12:N13	1.305
N13:N14	1.338
C7:N15	1.357
C2-C16	1.515
C16-C17	1.527
C17-C18	1.530
C18-C19	1.527
C19-C20	1.524
C20-C21	1.528
C21-C22	1.531
N15:C4	1.376
C22-C16	1.544
N14:C10	1.349
C3-H23	1.089
C3-H24	1.096
C5-H25	1.076
C8-H26	1.092
C8-H27	1.091
C9-H28	1.089
C9-H29	1.092
C11-H30	1.075
N14-H31	1.019
N15-H32	1.007
C16-H33	1.096
C17-H34	1.092
C17-H35	1.089
C18-H36	1.091
C18-H37	1.093
C19-H38	1.092
C19-H39	1.094
C20-H40	1.094
C20-H41	1.092
C21-H42	1.093
C21-H43	1.091
C22-H44	1.091
C22-H45	1.094

angle	value (degrees)
O1-C2-C3	120.5
O1-C2-C16	122.5
C3-C2-C16	116.9
C2-C3-C4	114.5
C3-C4-C5	131.5
C3-C4-N15	123.5
C5-C4-N15	105.0
C4-C5-N6	110.3
C5-N6-C7	105.9
N6-C7-C8	127.2
N6-C7-N15	110.7
C8-C7-N15	122.1
C7-C8-C9	114.3
C8-C9-C10	114.8

O=C(Cc1cnc2cccnc2n1)[C@H]1CC[C@H]2CCC[C@H]2N1:

bond	length (Å)
O1=C2	1.209
C2-C3	1.528
C3-C4	1.504
C4:C5	1.426
C5:N6	1.308
N6:C7	1.362
C7:C8	1.410
C8:C9	1.368
C9:C10	1.415
C10:N11	1.315
N11:C12	1.356
C12:N13	1.357
C2-C14	1.525
C14-C15	1.548
C15-C16	1.524
C16-C17	1.523
C17-C18	1.531
C18-C19	1.527
C19-C20	1.527
C20-C21	1.535
C21-N22	1.458
N13:C4	1.313
N22-C14	1.460
C12:C7	1.412
C21-C17	1.563
C3-H23	1.088
C3-H24	1.089
C5-H25	1.083
C8-H26	1.081
C9-H27	1.080
C10-H28	1.083
C14-H29	1.098
C15-H30	1.092
C15-H31	1.089
C16-H32	1.091
C16-H33	1.094
C17-H34	1.095
C18-H35	1.094
C18-H36	1.090
C19-H37	1.093
C19-H38	1.089
C20-H39	1.088
C20-H40	1.093
C21-H41	1.093
N22-H42	1.018

angle	value (degrees)
O1-C2-C3	119.6
O1-C2-C14	121.6
C3-C2-C14	118.8
C2-C3-C4	109.3
C3-C4-C5	120.8
C3-C4-N13	118.0
C5-C4-N13	121.3
C4-C5-N6	122.9
C5-N6-C7	116.1
N6-C7-C8	119.9
N6-C7-C12	121.6
C8-C7-C12	118.5
C7-C8-C9	118.2
C8-C9-C10	118.9

O=C(Cc1cnc2cccnc2n1)[C@H]1CC[C@H]2CCC[C@@H]2N1:

bond	length (Å)
O1=C2	1.209
C2-C3	1.528
C3-C4	1.502
C4:C5	1.427
C5:N6	1.307
N6:C7	1.362
C7:C8	1.410
C8:C9	1.368
C9:C10	1.415
C10:N11	1.315
N11:C12	1.356
C12:N13	1.358
C2-C14	1.524
C14-C15	1.523
C15-C16	1.540
C16-C17	1.527
C17-C18	1.523
C18-C19	1.548
C19-C20	1.549
C20-C21	1.523
C21-N22	1.461
N13:C4	1.313
N22-C14	1.471
C12:C7	1.412
C21-C17	1.524
C3-H23	1.089
C3-H24	1.087
C5-H25	1.083
C8-H26	1.081
C9-H27	1.080
C10-H28	1.083
C14-H29	1.104
C15-H30	1.087
C15-H31	1.092
C16-H32	1.091
C16-H33	1.092
C17-H34	1.097
C18-H35	1.089
C18-H36	1.093
C19-H37	1.089
C19-H38	1.089
C20-H39	1.088
C20-H40	1.093
C21-H41	1.097
N22-H42	1.015

angle	value (degrees)
O1-C2-C3	120.5
O1-C2-C14	122.5
C3-C2-C14	117.0
C2-C3-C4	110.9
C3-C4-C5	120.1
C3-C4-N13	118.5
C5-C4-N13	121.4
C4-C5-N6	123.0
C5-N6-C7	116.0
N6-C7-C8	119.8
N6-C7-C12	121.6
C8-C7-C12	118.5
C7-C8-C9	118.2
C8-C9-C10	118.8

O=C(Cc1cnc2cccnc2n1)[C@H]1CC[C@@H]2CCC[C@H]2N1:

bond	length (Å)
O1=C2	1.209
C2-C3	1.529
C3-C4	1.502
C4:C5	1.427
C5:N6	1.307
N6:C7	1.363
C7:C8	1.410
C8:C9	1.368
C9:C10	1.415
C10:N11	1.315
N11:C12	1.355
C12:N13	1.359
C2-C14	1.522
C14-C15	1.526
C15-C16	1.528
C16-C17	1.515
C17-C18	1.524
C18-C19	1.552
C19-C20	1.549
C20-C21	1.519
C21-N22	1.455
N13:C4	1.312
N22-C14	1.465
C12:C7	1.412
C21-C17	1.518
C3-H23	1.087
C3-H24	1.089
C5-H25	1.083
C8-H26	1.081
C9-H27	1.080
C10-H28	1.083
C14-H29	1.109
C15-H30	1.092
C15-H31	1.088
C16-H32	1.091
C16-H33	1.095
C17-H34	1.096
C18-H35	1.089
C18-H36	1.092
C19-H37	1.089
C19-H38	1.088
C20-H39	1.089
C20-H40	1.091
C21-H41	1.107
N22-H42	1.016

angle	value (degrees)
O1-C2-C3	120.1
O1-C2-C14	122.0
C3-C2-C14	117.8
C2-C3-C4	110.8
C3-C4-C5	119.9
C3-C4-N13	118.4
C5-C4-N13	121.6
C4-C5-N6	122.9
C5-N6-C7	116.0
N6-C7-C8	119.8
N6-C7-C12	121.7
C8-C7-C12	118.5
C7-C8-C9	118.2
C8-C9-C10	118.9

O=C(Cc1cnc2cccnc2n1)[C@H]1CC[C@@H]2CCC[C@@H]2N1:

bond	length (Å)
O1=C2	1.209
C2-C3	1.530
C3-C4	1.502
C4:C5	1.427
C5:N6	1.307
N6:C7	1.363
C7:C8	1.410
C8:C9	1.368
C9:C10	1.415
C10:N11	1.315
N11:C12	1.356
C12:N13	1.359
C2-C14	1.522
C14-C15	1.520
C15-C16	1.522
C16-C17	1.526
C17-C18	1.527
C18-C19	1.547
C19-C20	1.545
C20-C21	1.542
C21-N22	1.463
N13:C4	1.312
N22-C14	1.459
C12:C7	1.412
C21-C17	1.528
C3-H23	1.090
C3-H24	1.087
C5-H25	1.083
C8-H26	1.081
C9-H27	1.080
C10-H28	1.083
C14-H29	1.108
C15-H30	1.088
C15-H31	1.092
C16-H32	1.095
C16-H33	1.091
C17-H34	1.092
C18-H35	1.090
C18-H36	1.091
C19-H37	1.088
C19-H38	1.089
C20-H39	1.089
C20-H40	1.091
C21-H41	1.093
N22-H42	1.015

angle	value (degrees)
O1-C2-C3	120.1
O1-C2-C14	122.1
C3-C2-C14	117.8
C2-C3-C4	111.6
C3-C4-C5	120.0
C3-C4-N13	118.5
C5-C4-N13	121.5
C4-C5-N6	122.9
C5-N6-C7	116.0
N6-C7-C8	119.7
N6-C7-C12	121.7
C8-C7-C12	118.5
C7-C8-C9	118.2
C8-C9-C10	118.8

O=C(Cc1cncc([N+](=O)[O-])n1)[C@H]1CCCCN1:

bond	length (Å)
O1=C2	1.210
C2-C3	1.529
C3-C4	1.498
C4:C5	1.401
C5:N6	1.329
N6:C7	1.336
C7:C8	1.384
C8-N9	1.483
N9=O10	1.224
N9-O11	1.214
C8:N12	1.315
C2-C13	1.514
C13-C14	1.533
C14-C15	1.524
C15-C16	1.523
C16-C17	1.518
C17-N18	1.464
N12:C4	1.332
N18-C13	1.458
C3-H19	1.085
C3-H20	1.091
C5-H21	1.081
C7-H22	1.078
C13-H23	1.098
C14-H24	1.093
C14-H25	1.091
C15-H26	1.090
C15-H27	1.094
C16-H28	1.092
C16-H29	1.090
C17-H30	1.100
C17-H31	1.089
N18-H32	1.013

angle	value (degrees)
O1-C2-C3	120.5
O1-C2-C13	122.0
C3-C2-C13	117.5
C2-C3-C4	109.8
C3-C4-C5	122.2
C3-C4-N12	117.4
C5-C4-N12	120.4
C4-C5-N6	122.6
C5-N6-C7	116.8
N6-C7-C8	119.6
C7-C8-N9	119.4
C7-C8-N12	124.6
N9-C8-N12	115.9
C8-N9-O10	116.0